Computed electron affinities of radicals (gas phase, 298.15 K, ±3 kJ/mol):

radical: anion, electron affinity (kJ/mol)
CCCC(C)(C([N]O)=NO)c1cnccc1C(O)O: CCCC(C)(C(=NO)[N-]O)c1cnccc1C(O)O, 267.6
CCCC(C)(C(=NO)NO)c1cnccc1C([O])O: CCCC(C)(C(=NO)NO)c1cnccc1C([O-])O, 324.5